Calculated tautomers (gas phase, 298.15 K, ±0.5 kcal/mol):

| tautomer A | tautomer B | ΔH (A to B) (kcal/mol) | ΔG (A to B) (kcal/mol) |
| --- | --- | --- | --- |
| COC(O)=CC(=N)OCCl | COC(=O)CC(=N)OCCl | -10.9 | -11.9 |
| COC(=O)C=C(N)OCCl | COC(=O)CC(=N)OCCl | -1.4 | -2.0 |
| COC(O)=COC(=N)CC1CCC1 | COC(=O)COC(=N)CC1CCC1 | -29.8 | -28.9 |
| COC(O)=COC(=N)CCC#N | COC(=O)COC(=N)CCC#N | -27.7 | -27.3 |
| COC(O)=COC(C)=N | COC(=O)COC(C)=N | -25.5 | -25.7 |
| C=C(O)CCC(=N)OCCOC | COCCOC(=N)CCC(C)=O | -14.0 | -13.3 |
| COCCOC(=N)CC=C(C)O | COCCOC(=N)CCC(C)=O | -11.9 | -11.0 |
| CS(=O)COC(=N)C=[N+]([O-])O | CS(=O)COC(=N)C[N+](=O)[O-] | -5.2 | -6.2 |